## Calculated conformers (isolated molecules, atoms numbered as in the SMILES, hydrogens last, from a machine-learned potential, ±0.1 kcal/mol)

### C/C(Cl)=C/CO

conformer	shape	relative energy (kcal/mol)
1	C2-C4-C5-O6 -120°; C4-C5-O6-H13 62°	0.00
2	C2-C4-C5-O6 178°; C4-C5-O6-H13 -179°	0.76
3	C2-C4-C5-O6 -128°; C4-C5-O6-H13 -66°	1.44

### C/C(Cl)=C\CO

conformer	shape	relative energy (kcal/mol)
1	C2-C4-C5-O6 -120°; C4-C5-O6-H13 55°	0.00
2	C2-C4-C5-O6 -68°; C4-C5-O6-H13 -51°	0.67
3	C2-C4-C5-O6 -123°; C4-C5-O6-H13 -169°	1.11
4	C2-C4-C5-O6 1°; C4-C5-O6-H13 -180°	2.27

### C/C(Cl)=C\S(C)(=O)=O

conformer	shape	relative energy (kcal/mol)
1	C2-C4-S5-C6 -101°	0.00
2	C2-C4-S5-C6 179°	1.40

### C/C(F)=C/B(O)O

conformer	shape	relative energy (kcal/mol)
1	C2-C4-B5-O6 0°; C4-B5-O6-H12 0°; C4-B5-O7-H13 180°	0.00
2	C2-C4-B5-O6 -1°; C4-B5-O6-H12 0°; C4-B5-O7-H13 0°	2.72
3	C2-C4-B5-O6 1°; C4-B5-O6-H12 -180°; C4-B5-O7-H13 0°	4.05

### C/C(F)=C\C(F)F

conformer	shape	relative energy (kcal/mol)
1	C2-C4-C5-F6 -124°	0.00
2	C2-C4-C5-F6 138°	1.51

### C/C(F)=C/OC(F)(F)F

conformer	shape	relative energy (kcal/mol)
1	C2-C4-O5-C6 167°; C4-O5-C6-F7 -179°	0.00
2	C2-C4-O5-C6 -3°; C4-O5-C6-F7 -60°	3.12